## Geometry and vibrations of CC(C)[C@H]1CC[C@@H]2NCCC[C@@]2(C)S1, C12H23NS (calculated, isolated molecules, Å, at the energy minimum)

37
CC(C)[C@H]1CC[C@@H]2NCCC[C@@]2(C)S1
H -1.8954 -2.3008 -2.7656
H 0.4529 1.2237 -2.6797
H 0.6754 -2.6272 1.0164
C -0.6848 -0.1806 -1.5365
H -3.7063 0.9543 -2.8824
C 1.1495 0.8099 0.6934
H -0.0807 -1.0433 -1.8321
C 2.1157 0.9254 2.8994
H -2.4429 1.9424 -2.1558
N 2.3862 0.8389 1.4676
C -2.5993 -1.5030 -2.5267
H 2.0326 1.8964 -0.9179
H -3.3461 0.7999 -1.1633
H -3.3807 -1.4987 -3.2866
C -2.9022 0.9552 -2.1466
S -1.2214 -0.4629 0.1813
H 1.5119 1.8134 3.1450
C 1.3625 -0.3177 3.3463
C 0.1811 1.0700 -1.6309
H -0.4016 1.9374 -1.3143
H -3.0606 -1.7409 -1.5684
H 2.9424 1.6315 1.1730
H 2.0112 -1.1878 3.2390
H 1.1033 -0.2323 4.4025
H 1.2669 -1.8569 -0.4502
C 1.1839 -1.7450 0.6288
C -1.9012 -0.1485 -2.4731
H -0.5932 0.3298 2.7315
H 2.0784 0.1566 -1.1283
C 1.4487 0.9812 -0.7868
H 3.0636 1.0088 3.4300
H -1.4876 0.0558 -3.4670
C 0.3997 -0.4942 1.0170
H -0.4219 -1.4215 2.7868
C 0.0918 -0.4962 2.5190
H 0.4750 1.6279 1.0004
H 2.1931 -1.7011 1.0348

Harmonic vibrations (cm^-1): 54, 70, 131, 150, 170, 199, 222, 234, 245, 253, 285, 295, 306, 331, 354, 392, 412, 415, 434, 466, 500, 512, 551, 562, 686, 707, 790, 813, 836, 873, 887, 898, 916, 932, 958, 971, 976, 990, 1018, 1030, 1045, 1072, 1086, 1106, 1125, 1131, 1146, 1165, 1179, 1192, 1213, 1221, 1224, 1245, 1276, 1301, 1311, 1321, 1339, 1352, 1364, 1366, 1371, 1381, 1394, 1402, 1407, 1411, 1418, 1426, 1479, 1483, 1485, 1489, 1493, 1494, 1498, 1505, 1510, 1511, 1516, 1521, 2915, 2935, 3003, 3016, 3023, 3025, 3028, 3032, 3039, 3046, 3049, 3066, 3075, 3082, 3084, 3096, 3108, 3110, 3115, 3121, 3125, 3130, 3518
Zero-point energy: 212.3 kcal/mol
Entropy at 298.15 K (vibrations below 60 cm^-1 counted as 60): 490.1 J/(mol K)
Rotational constants (GHz): 1.296, 0.390, 0.353